# Computed bond strengths (gas phase, 298.15 K, ±0.5 kcal/mol)

## C=CC(F)CS

| bond | radicals formed | bond dissociation enthalpy (kcal/mol) |
| --- | --- | --- |
| C-H | [CH]=CC(F)CS + hydrogen atom ([H]) | 111.6 |
| C-H | C=[C]C(F)CS + hydrogen atom ([H]) | 109.9 |
| C-C | vinyl radical ([CH]=C) + F[CH]CS | 100.5 |
| C-F | C=C[CH]CS + fluorine atom ([F]) | 99.2 |
| C-H | C=CC(F)[CH]S + hydrogen atom ([H]) | 94.4 |
| S-H | C=CC(F)C[S] + hydrogen atom ([H]) | 87.7 |
| C-H | C=C[C](F)CS + hydrogen atom ([H]) | 84.9 |
| C-S | [CH2]C(F)C=C + sulfanyl radical ([SH]) | 75.9 |
| C-C | C=C[CH]F + [CH2]S | 70.2 |

## C=CCC(C)F

| bond | radicals formed | bond dissociation enthalpy (kcal/mol) |
| --- | --- | --- |
| C-F | C=CC[CH]C + fluorine atom ([F]) | 115.4 |
| C-H | [CH]=CCC(C)F + hydrogen atom ([H]) | 111.0 |
| C-H | C=[C]CC(C)F + hydrogen atom ([H]) | 108.0 |
| C-H | [CH2]C(F)CC=C + hydrogen atom ([H]) | 103.5 |
| C-C | vinyl radical ([CH]=C) + [CH2]C(C)F | 101.6 |
| C-H | C=CC[C](C)F + hydrogen atom ([H]) | 98.3 |
| C-C | C=CC[CH]F + methyl radical ([CH3]) | 92.6 |
| C-H | C=C[CH]C(C)F + hydrogen atom ([H]) | 87.1 |
| C-C | allyl radical ([CH2]C=C) + C[CH]F | 76.6 |

## C=CCC(F)Cc1ccc(C)cc1

| bond | radicals formed | bond dissociation enthalpy (kcal/mol) |
| --- | --- | --- |
| C-F | C=CC[CH]Cc1ccc(C)cc1 + fluorine atom ([F]) | 115.6 |
| C-H | C=CCC(F)Cc1c[c]c(C)cc1 + hydrogen atom ([H]) | 112.4 |
| C-H | C=CCC(F)Cc1[c]cc(C)cc1 + hydrogen atom ([H]) | 112.2 |
| C-H | [CH]=CCC(F)Cc1ccc(C)cc1 + hydrogen atom ([H]) | 111.0 |
| C-H | C=[C]CC(F)Cc1ccc(C)cc1 + hydrogen atom ([H]) | 108.1 |
| C-C | [CH2]C(F)CC=C + Cc1cc[c]cc1 | 105.1 |
| C-C | C=CCC(F)Cc1cc[c]cc1 + methyl radical ([CH3]) | 103.4 |
| C-C | vinyl radical ([CH]=C) + [CH2]C(F)Cc1ccc(C)cc1 | 101.9 |
| C-H | C=CC[C](F)Cc1ccc(C)cc1 + hydrogen atom ([H]) | 98.4 |
| C-H | [CH2]c1ccc(CC(F)CC=C)cc1 + hydrogen atom ([H]) | 90.3 |
| C-H | C=CCC(F)[CH]c1ccc(C)cc1 + hydrogen atom ([H]) | 89.8 |
| C-H | C=C[CH]C(F)Cc1ccc(C)cc1 + hydrogen atom ([H]) | 88.1 |
| C-C | C=CC[CH]F + [CH2]c1ccc(C)cc1 | 80.3 |
| C-C | allyl radical ([CH2]C=C) + Cc1ccc(C[CH]F)cc1 | 77.9 |

## C=CCC(F)Cc1ccc(F)cc1

| bond | radicals formed | bond dissociation enthalpy (kcal/mol) |
| --- | --- | --- |
| C-F | C=CCC(F)Cc1cc[c]cc1 + fluorine atom ([F]) | 126.5 |
| C-F | C=CC[CH]Cc1ccc(F)cc1 + fluorine atom ([F]) | 115.2 |
| C-H | C=CCC(F)Cc1c[c]c(F)cc1 + hydrogen atom ([H]) | 115.1 |
| C-H | C=CCC(F)Cc1[c]cc(F)cc1 + hydrogen atom ([H]) | 112.7 |
| C-H | [CH]=CCC(F)Cc1ccc(F)cc1 + hydrogen atom ([H]) | 111.0 |
| C-H | C=[C]CC(F)Cc1ccc(F)cc1 + hydrogen atom ([H]) | 108.0 |
| C-C | [CH2]C(F)CC=C + Fc1cc[c]cc1 | 105.5 |
| C-C | vinyl radical ([CH]=C) + [CH2]C(F)Cc1ccc(F)cc1 | 102.0 |
| C-H | C=CC[C](F)Cc1ccc(F)cc1 + hydrogen atom ([H]) | 98.4 |
| C-H | C=CCC(F)[CH]c1ccc(F)cc1 + hydrogen atom ([H]) | 90.3 |
| C-H | C=C[CH]C(F)Cc1ccc(F)cc1 + hydrogen atom ([H]) | 87.4 |
| C-C | C=CC[CH]F + [CH2]c1ccc(F)cc1 | 80.5 |
| C-C | allyl radical ([CH2]C=C) + F[CH]Cc1ccc(F)cc1 | 77.9 |